Computed reaction enthalpies from bond strengths (gas phase, 298.15 K, bond dissociation enthalpies in kcal/mol, ±0.6 kcal/mol)

O=C(CC1CC1)OC(=O)C[N+](=O)[O-] + N (ammonia) -> NC[N+](=O)[O-] + O=COC(=O)CC1CC1
Broken: C-C in O=C(CC1CC1)OC(=O)C[N+](=O)[O-] 84.1, N-H in N (ammonia) 107.2
Formed: C-N in NC[N+](=O)[O-] 89.0, C-H in O=COC(=O)CC1CC1 97.7
ΔH = 191.3 - 186.7 = 4.6 kcal/mol

O=C(CCF)OC(=O)CCCl + O (water) -> OCCF + O=COC(=O)CCCl
Broken: C-C in O=C(CCF)OC(=O)CCCl 90.1, O-H in O (water) 118.6
Formed: C-O in OCCF 95.5, C-H in O=COC(=O)CCCl 97.8
ΔH = 208.7 - 193.3 = 15.4 kcal/mol